Bonds broken and formed, calculated (isolated molecules, 298.15 K, bond dissociation enthalpies in kJ/mol, ±2 kJ/mol)

c1ccc(Cc2csc(-c3ccccc3)n2)cc1 + ClCl -> Clc1nc(Cc2ccccc2)cs1 + Clc1ccccc1; broken C-C in c1ccc(Cc2csc(-c3ccccc3)n2)cc1 499.0, Cl-Cl in ClCl 242.0; formed C-Cl in Clc1nc(Cc2ccccc2)cs1 385.4, C-Cl in Clc1ccccc1 405.4; ΔH 741.0 - 790.8 = -49.8 kJ/mol

CC(=O)C(N)C(=O)OCC(N)=O + ClCl -> NC(=O)COC(=O)C(N)Cl + CC(=O)Cl; broken C-C in CC(=O)C(N)C(=O)OCC(N)=O 272.3, Cl-Cl in ClCl 242.0; formed C-Cl in NC(=O)COC(=O)C(N)Cl 281.1, C-Cl in CC(=O)Cl 352.4; ΔH 514.3 - 633.5 = -119.2 kJ/mol

CC(=O)OCNC(=O)OCO + Cl -> CC(=O)OCNCl + O=COCO; broken N-C in CC(=O)OCNC(=O)OCO 443.0, Cl-H in Cl 431.1; formed N-Cl in CC(=O)OCNCl 259.5, C-H in O=COCO 417.2; ΔH 874.1 - 676.7 = 197.4 kJ/mol